Computed bond lengths and angles (gas phase, atoms numbered as in the SMILES, hydrogens last)

**COC(=O)[C@H]1CO[C@H]2C[C@H](N)C[C@@H](P(C)C)[C@]21C#N**

{"bond": "C1-O2", "length_angstrom": 1.433}
{"bond": "O2-C3", "length_angstrom": 1.337}
{"bond": "C3=O4", "length_angstrom": 1.206}
{"bond": "C3-C5", "length_angstrom": 1.507}
{"bond": "C5-C6", "length_angstrom": 1.548}
{"bond": "C6-O7", "length_angstrom": 1.430}
{"bond": "O7-C8", "length_angstrom": 1.418}
{"bond": "C8-C9", "length_angstrom": 1.508}
{"bond": "C9-C10", "length_angstrom": 1.518}
{"bond": "C10-N11", "length_angstrom": 1.463}
{"bond": "C10-C12", "length_angstrom": 1.523}
{"bond": "C12-C13", "length_angstrom": 1.531}
{"bond": "C13-P14", "length_angstrom": 1.879}
{"bond": "P14-C15", "length_angstrom": 1.834}
{"bond": "P14-C16", "length_angstrom": 1.835}
{"bond": "C13-C17", "length_angstrom": 1.556}
{"bond": "C17-C18", "length_angstrom": 1.465}
{"bond": "C18#N19", "length_angstrom": 1.157}
{"bond": "C17-C5", "length_angstrom": 1.544}
{"bond": "C17-C8", "length_angstrom": 1.542}

{"angle": "C1-O2-C3", "value_degrees": 114.2}
{"angle": "O2-C3-O4", "value_degrees": 124.0}
{"angle": "O2-C3-C5", "value_degrees": 111.1}
{"angle": "O4-C3-C5", "value_degrees": 124.7}
{"angle": "C3-C5-C6", "value_degrees": 116.8}
{"angle": "C3-C5-C17", "value_degrees": 115.3}
{"angle": "C6-C5-C17", "value_degrees": 103.1}
{"angle": "C5-C6-O7", "value_degrees": 105.9}
{"angle": "C6-O7-C8", "value_degrees": 105.8}
{"angle": "O7-C8-C9", "value_degrees": 112.4}
{"angle": "O7-C8-C17", "value_degrees": 101.8}
{"angle": "C9-C8-C17", "value_degrees": 115.3}
{"angle": "C8-C9-C10", "value_degrees": 113.0}
{"angle": "C9-C10-N11", "value_degrees": 108.6}

**COC(=O)[C@H]1CO[C@H]2C[C@H](N)C[C@@H](P(C)C)[C@@]21C#N**

{"bond": "C1-O2", "length_angstrom": 1.432}
{"bond": "O2-C3", "length_angstrom": 1.335}
{"bond": "C3=O4", "length_angstrom": 1.204}
{"bond": "C3-C5", "length_angstrom": 1.508}
{"bond": "C5-C6", "length_angstrom": 1.548}
{"bond": "C6-O7", "length_angstrom": 1.434}
{"bond": "O7-C8", "length_angstrom": 1.414}
{"bond": "C8-C9", "length_angstrom": 1.506}
{"bond": "C9-C10", "length_angstrom": 1.535}
{"bond": "C10-N11", "length_angstrom": 1.467}
{"bond": "C10-C12", "length_angstrom": 1.536}
{"bond": "C12-C13", "length_angstrom": 1.535}
{"bond": "C13-P14", "length_angstrom": 1.861}
{"bond": "P14-C15", "length_angstrom": 1.837}
{"bond": "P14-C16", "length_angstrom": 1.835}
{"bond": "C13-C17", "length_angstrom": 1.536}
{"bond": "C17-C18", "length_angstrom": 1.473}
{"bond": "C18#N19", "length_angstrom": 1.157}
{"bond": "C17-C5", "length_angstrom": 1.534}
{"bond": "C17-C8", "length_angstrom": 1.538}

{"angle": "C1-O2-C3", "value_degrees": 114.7}
{"angle": "O2-C3-O4", "value_degrees": 124.2}
{"angle": "O2-C3-C5", "value_degrees": 113.1}
{"angle": "O4-C3-C5", "value_degrees": 122.7}
{"angle": "C3-C5-C6", "value_degrees": 112.2}
{"angle": "C3-C5-C17", "value_degrees": 121.3}
{"angle": "C6-C5-C17", "value_degrees": 101.3}
{"angle": "C5-C6-O7", "value_degrees": 106.5}
{"angle": "C6-O7-C8", "value_degrees": 107.4}
{"angle": "O7-C8-C9", "value_degrees": 114.3}
{"angle": "O7-C8-C17", "value_degrees": 104.4}
{"angle": "C9-C8-C17", "value_degrees": 112.5}
{"angle": "C8-C9-C10", "value_degrees": 108.8}
{"angle": "C9-C10-N11", "value_degrees": 108.9}

**COC(=O)[C@H]1CO[C@H]2C[C@@H](N)C[C@@H](P(C)C)[C@]21C#N**

{"bond": "C1-O2", "length_angstrom": 1.433}
{"bond": "O2-C3", "length_angstrom": 1.339}
{"bond": "C3=O4", "length_angstrom": 1.205}
{"bond": "C3-C5", "length_angstrom": 1.508}
{"bond": "C5-C6", "length_angstrom": 1.534}
{"bond": "C6-O7", "length_angstrom": 1.414}
{"bond": "O7-C8", "length_angstrom": 1.426}
{"bond": "C8-C9", "length_angstrom": 1.515}
{"bond": "C9-C10", "length_angstrom": 1.517}
{"bond": "C10-N11", "length_angstrom": 1.458}
{"bond": "C10-C12", "length_angstrom": 1.527}
{"bond": "C12-C13", "length_angstrom": 1.532}
{"bond": "C13-P14", "length_angstrom": 1.865}
{"bond": "P14-C15", "length_angstrom": 1.837}
{"bond": "P14-C16", "length_angstrom": 1.836}
{"bond": "C13-C17", "length_angstrom": 1.560}
{"bond": "C17-C18", "length_angstrom": 1.475}
{"bond": "C18#N19", "length_angstrom": 1.157}
{"bond": "C17-C5", "length_angstrom": 1.553}
{"bond": "C17-C8", "length_angstrom": 1.568}

{"angle": "C1-O2-C3", "value_degrees": 114.3}
{"angle": "O2-C3-O4", "value_degrees": 123.6}
{"angle": "O2-C3-C5", "value_degrees": 109.7}
{"angle": "O4-C3-C5", "value_degrees": 126.7}
{"angle": "C3-C5-C6", "value_degrees": 110.4}
{"angle": "C3-C5-C17", "value_degrees": 116.3}
{"angle": "C6-C5-C17", "value_degrees": 100.1}
{"angle": "C5-C6-O7", "value_degrees": 105.7}
{"angle": "C6-O7-C8", "value_degrees": 110.5}
{"angle": "O7-C8-C9", "value_degrees": 108.9}
{"angle": "O7-C8-C17", "value_degrees": 105.9}
{"angle": "C9-C8-C17", "value_degrees": 116.0}
{"angle": "C8-C9-C10", "value_degrees": 111.9}
{"angle": "C9-C10-N11", "value_degrees": 108.8}

**COC(=O)[C@H]1CO[C@H]2C[C@@H](N)C[C@@H](P(C)C)[C@@]21C#N**

{"bond": "C1-O2", "length_angstrom": 1.433}
{"bond": "O2-C3", "length_angstrom": 1.339}
{"bond": "C3=O4", "length_angstrom": 1.203}
{"bond": "C3-C5", "length_angstrom": 1.508}
{"bond": "C5-C6", "length_angstrom": 1.543}
{"bond": "C6-O7", "length_angstrom": 1.435}
{"bond": "O7-C8", "length_angstrom": 1.409}
{"bond": "C8-C9", "length_angstrom": 1.504}
{"bond": "C9-C10", "length_angstrom": 1.530}
{"bond": "C10-N11", "length_angstrom": 1.457}
{"bond": "C10-C12", "length_angstrom": 1.539}
{"bond": "C12-C13", "length_angstrom": 1.536}
{"bond": "C13-P14", "length_angstrom": 1.869}
{"bond": "P14-C15", "length_angstrom": 1.835}
{"bond": "P14-C16", "length_angstrom": 1.837}
{"bond": "C13-C17", "length_angstrom": 1.535}
{"bond": "C17-C18", "length_angstrom": 1.472}
{"bond": "C18#N19", "length_angstrom": 1.157}
{"bond": "C17-C5", "length_angstrom": 1.541}
{"bond": "C17-C8", "length_angstrom": 1.537}

{"angle": "C1-O2-C3", "value_degrees": 114.0}
{"angle": "O2-C3-O4", "value_degrees": 124.3}
{"angle": "O2-C3-C5", "value_degrees": 111.0}
{"angle": "O4-C3-C5", "value_degrees": 124.8}
{"angle": "C3-C5-C6", "value_degrees": 112.9}
{"angle": "C3-C5-C17", "value_degrees": 116.6}
{"angle": "C6-C5-C17", "value_degrees": 101.0}
{"angle": "C5-C6-O7", "value_degrees": 106.8}
{"angle": "C6-O7-C8", "value_degrees": 107.4}
{"angle": "O7-C8-C9", "value_degrees": 114.9}
{"angle": "O7-C8-C17", "value_degrees": 104.5}
{"angle": "C9-C8-C17", "value_degrees": 113.3}
{"angle": "C8-C9-C10", "value_degrees": 107.8}
{"angle": "C9-C10-N11", "value_degrees": 108.8}

**CP(C)[C@]1(F)C[C@]1(Br)[Si](C)(C)C**

{"bond": "C1-P2", "length_angstrom": 1.835}
{"bond": "P2-C3", "length_angstrom": 1.834}
{"bond": "P2-C4", "length_angstrom": 1.826}
{"bond": "C4-F5", "length_angstrom": 1.379}
{"bond": "C4-C6", "length_angstrom": 1.495}
{"bond": "C6-C7", "length_angstrom": 1.516}
{"bond": "C7-Br8", "length_angstrom": 1.930}
{"bond": "C7-Si9", "length_angstrom": 1.892}
{"bond": "Si9-C10", "length_angstrom": 1.864}
{"bond": "Si9-C11", "length_angstrom": 1.867}
{"bond": "Si9-C12", "length_angstrom": 1.864}
{"bond": "C7-C4", "length_angstrom": 1.520}

{"angle": "C1-P2-C3", "value_degrees": 99.9}
{"angle": "C1-P2-C4", "value_degrees": 98.4}
{"angle": "C3-P2-C4", "value_degrees": 98.8}
{"angle": "P2-C4-F5", "value_degrees": 113.6}
{"angle": "P2-C4-C6", "value_degrees": 122.7}
{"angle": "P2-C4-C7", "value_degrees": 121.6}
{"angle": "F5-C4-C6", "value_degrees": 113.3}
{"angle": "F5-C4-C7", "value_degrees": 115.3}
{"angle": "C6-C4-C7", "value_degrees": 60.4}
{"angle": "C4-C6-C7", "value_degrees": 60.6}
{"angle": "C6-C7-Br8", "value_degrees": 115.9}
{"angle": "C6-C7-Si9", "value_degrees": 121.6}
{"angle": "C6-C7-C4", "value_degrees": 59.0}
{"angle": "Br8-C7-Si9", "value_degrees": 111.2}

**Fc1ccc(OC(F)(F)F)cc1**

{"bond": "F1-C2", "length_angstrom": 1.342}
{"bond": "C2:C3", "length_angstrom": 1.380}
{"bond": "C3:C4", "length_angstrom": 1.392}
{"bond": "C4:C5", "length_angstrom": 1.387}
{"bond": "C5-O6", "length_angstrom": 1.392}
{"bond": "O6-C7", "length_angstrom": 1.344}
{"bond": "C7-F8", "length_angstrom": 1.318}
{"bond": "C7-F9", "length_angstrom": 1.334}
{"bond": "C7-F10", "length_angstrom": 1.334}
{"bond": "C5:C11", "length_angstrom": 1.388}
{"bond": "C11:C12", "length_angstrom": 1.386}
{"bond": "C12:C2", "length_angstrom": 1.384}

{"angle": "F1-C2-C3", "value_degrees": 119.0}
{"angle": "F1-C2-C12", "value_degrees": 118.9}
{"angle": "C3-C2-C12", "value_degrees": 122.0}
{"angle": "C2-C3-C4", "value_degrees": 119.4}
{"angle": "C3-C4-C5", "value_degrees": 118.9}
{"angle": "C4-C5-O6", "value_degrees": 124.9}
{"angle": "C4-C5-C11", "value_degrees": 121.3}
{"angle": "O6-C5-C11", "value_degrees": 113.8}
{"angle": "C5-O6-C7", "value_degrees": 120.4}
{"angle": "O6-C7-F8", "value_degrees": 107.4}
{"angle": "O6-C7-F9", "value_degrees": 112.7}
{"angle": "O6-C7-F10", "value_degrees": 112.7}
{"angle": "F8-C7-F9", "value_degrees": 108.4}
{"angle": "F8-C7-F10", "value_degrees": 108.3}